Enthalpies of isomers of C11H13NO, calculated (gas phase, 298.15 K, machine-learned potential, ±0.2 kcal/mol)

| isomer | enthalpy above the lowest of these (kcal/mol) |
| --- | --- |
| NCc1cccc(/C=C\CC=O)c1 | 1.3 |
| NCc1cccc(/C=C/CC=O)c1 | 0.0 |